## Computed conformers (isolated molecules, atoms numbered as in the SMILES, hydrogens last, ±0.004 eV)

### C=C[C@@H](CCO)S/C=C/COC

| conformer | shape | ΔE (eV) |
| --- | --- | --- |
| 1 | C1-C2-C3-C4 126°; C2-C3-C4-C5 -66°; C3-C4-C5-O6 73°; C4-C5-O6-H21 -64°; C2-C3-S7-C8 63° | 0.000 |
| 2 | C1-C2-C3-C4 126°; C2-C3-C4-C5 -64°; C3-C4-C5-O6 -62°; C4-C5-O6-H21 178°; C2-C3-S7-C8 62° | 0.015 |
| 3 | C1-C2-C3-C4 126°; C2-C3-C4-C5 -176°; C3-C4-C5-O6 173°; C4-C5-O6-H21 174°; C2-C3-S7-C8 63° | 0.030 |
| 4 | C1-C2-C3-C4 116°; C2-C3-C4-C5 -178°; C3-C4-C5-O6 -80°; C4-C5-O6-H21 66°; C2-C3-S7-C8 -67° | 0.033 |
| 5 | C1-C2-C3-C4 128°; C2-C3-C4-C5 -64°; C3-C4-C5-O6 -179°; C4-C5-O6-H21 -178°; C2-C3-S7-C8 63° | 0.039 |

### C=C[C@@H](CCO)S/C=C\COC

| conformer | shape | ΔE (eV) |
| --- | --- | --- |
| 1 | C1-C2-C3-C4 126°; C2-C3-C4-C5 -53°; C3-C4-C5-O6 -55°; C4-C5-O6-H21 81°; C2-C3-S7-C8 67° | 0.000 |
| 2 | C1-C2-C3-C4 118°; C2-C3-C4-C5 -172°; C3-C4-C5-O6 -81°; C4-C5-O6-H21 60°; C2-C3-S7-C8 -69° | 0.038 |
| 3 | C1-C2-C3-C4 117°; C2-C3-C4-C5 -178°; C3-C4-C5-O6 59°; C4-C5-O6-H21 -177°; C2-C3-S7-C8 153° | 0.040 |
| 4 | C1-C2-C3-C4 -126°; C2-C3-C4-C5 62°; C3-C4-C5-O6 79°; C4-C5-O6-H21 -57°; C2-C3-S7-C8 170° | 0.042 |
| 5 | C1-C2-C3-C4 -9°; C2-C3-C4-C5 -174°; C3-C4-C5-O6 56°; C4-C5-O6-H21 69°; C2-C3-S7-C8 149° | 0.049 |